Geometry and vibrations of C[C@H]1CCC[C@H]1NC(=O)N[C@@H]1NC[C@H]2NCCC[C@@H]2O1, C14H26N4O2, calculated (isolated molecules, Å, at the energy minimum)

Vibrational wavenumbers, cm⁻¹: 20, 31, 52, 67, 78, 95, 117, 147, 152, 189, 212, 235, 247, 259, 284, 316, 323, 350, 360, 396, 421, 426, 461, 502, 513, 517, 541, 569, 602, 606, 623, 677, 726, 742, 786, 786, 797, 842, 846, 862, 874, 882, 905, 910, 925, 941, 965, 978, 995, 1008, 1010, 1014, 1042, 1069, 1078, 1084, 1102, 1107, 1128, 1134, 1148, 1156, 1167, 1188, 1193, 1202, 1221, 1230, 1233, 1247, 1258, 1266, 1292, 1297, 1299, 1310, 1320, 1335, 1336, 1342, 1347, 1352, 1368, 1374, 1380, 1383, 1391, 1398, 1407, 1422, 1426, 1433, 1461, 1486, 1491, 1493, 1497, 1498, 1500, 1502, 1508, 1512, 1513, 1519, 1575, 1767, 2916, 2946, 2970, 2977, 3026, 3030, 3036, 3037, 3044, 3044, 3050, 3066, 3070, 3087, 3088, 3090, 3096, 3098, 3100, 3110, 3111, 3130, 3497, 3519, 3590, 3614
Zero-point energy: 259.2 kcal/mol
Entropy at 298.15 K (vibrations below 60 cm^-1 counted as 60): 582.5 J/(mol K)
Rotational constants (GHz): 0.531, 0.214, 0.171

46
C14H26N4O2
C -0.6974 -2.9824 1.3228
C 0.4954 -3.3952 0.4776
C 0.3204 -3.1764 -1.0323
C 1.7541 -3.1109 -1.6085
C 2.6951 -3.1507 -0.3876
C 1.8225 -2.6950 0.7795
N 1.6335 -1.2532 0.7435
C 2.6097 -0.4263 1.2008
O 3.7116 -0.8000 1.5613
N 2.2561 0.9242 1.2416
C 1.2968 1.4880 0.3438
N 1.4143 2.9155 0.3963
C 0.3946 3.5515 -0.4365
C -0.9983 3.0390 -0.1009
N -1.9945 3.5215 -1.0396
C -3.3363 3.0871 -0.6566
C -3.4065 1.5674 -0.6892
C -2.3377 0.9523 0.2128
C -0.9857 1.5158 -0.1585
O 0.0038 1.0144 0.7343
H -0.9565 -1.9316 1.1816
H -0.5040 -3.1374 2.3841
H -1.5762 -3.5675 1.0515
H 0.6848 -4.4587 0.6485
H -0.2826 -3.9631 -1.4843
H -0.2051 -2.2341 -1.2053
H 1.8960 -2.1901 -2.1716
H 1.9561 -3.9354 -2.2899
H 3.0280 -4.1717 -0.1930
H 3.5791 -2.5273 -0.4948
H 2.2432 -2.9816 1.7443
H 0.7002 -0.8740 0.7450
H 3.0724 1.5025 1.3619
H 1.4487 1.1726 -0.6984
H 1.2931 3.1979 1.3636
H 0.6104 3.3288 -1.4835
H 0.4614 4.6322 -0.3087
H -1.2350 3.3162 0.9412
H -1.9574 4.5314 -1.0935
H -4.0516 3.5145 -1.3581
H -3.6041 3.4357 0.3523
H -4.3971 1.2371 -0.3764
H -3.2554 1.2331 -1.7174
H -2.3293 -0.1348 0.1246
H -2.5380 1.1971 1.2590
H -0.7325 1.2217 -1.1872